Computed conformers (isolated molecules, atoms numbered as in the SMILES, hydrogens last, machine-learned potential, ±0.004 eV):

C#CC/C=C\[C@H](C=O)C1CCC1

conformer,shape,energy above the lowest (eV)
1,C2-C3-C4-C5 82°; C4-C5-C6-C7 -104°; C5-C6-C7-O8 -115°; C5-C6-C9-C10 -65°,0.000
2,C2-C3-C4-C5 -109°; C4-C5-C6-C7 -118°; C5-C6-C7-O8 -113°; C5-C6-C9-C10 -171°,0.001
3,C2-C3-C4-C5 103°; C4-C5-C6-C7 -113°; C5-C6-C7-O8 -115°; C5-C6-C9-C10 -172°,0.004
4,C2-C3-C4-C5 -114°; C4-C5-C6-C7 -119°; C5-C6-C7-O8 -113°; C5-C6-C9-C10 -70°,0.028
5,C2-C3-C4-C5 101°; C4-C5-C6-C7 -114°; C5-C6-C7-O8 -114°; C5-C6-C9-C10 -70°,0.036

C#CC/C=C/[C@H](C=O)CC(=O)O

conformer,shape,energy above the lowest (eV)
1,C2-C3-C4-C5 -1°; C4-C5-C6-C7 -110°; C5-C6-C7-O8 -112°; C5-C6-C9-C10 -175°; C6-C9-C10-O11 16°,0.000
2,C2-C3-C4-C5 0°; C4-C5-C6-C7 25°; C5-C6-C7-O8 -114°; C5-C6-C9-C10 -170°; C6-C9-C10-O11 17°,0.025
3,C2-C3-C4-C5 121°; C4-C5-C6-C7 -112°; C5-C6-C7-O8 -109°; C5-C6-C9-C10 -174°; C6-C9-C10-O11 14°,0.029
4,C2-C3-C4-C5 -124°; C4-C5-C6-C7 -111°; C5-C6-C7-O8 -110°; C5-C6-C9-C10 -174°; C6-C9-C10-O11 14°,0.031
5,C2-C3-C4-C5 -122°; C4-C5-C6-C7 -111°; C5-C6-C7-O8 -144°; C5-C6-C9-C10 64°; C6-C9-C10-O11 -8°,0.060

C#CC/C=C\[C@H](C=O)CO

conformer,shape,energy above the lowest (eV)
1,C2-C3-C4-C5 99°; C4-C5-C6-C7 -96°; C5-C6-C7-O8 -122°; C5-C6-C9-O10 -178°; C6-C9-O10-H20 -69°; hydrogen bond O10-H···O8 2.19 Å,0.000
2,C2-C3-C4-C5 -124°; C4-C5-C6-C7 -114°; C5-C6-C7-O8 -119°; C5-C6-C9-O10 -179°; C6-C9-O10-H20 -70°; hydrogen bond O10-H···O8 2.20 Å,0.012
3,C2-C3-C4-C5 -111°; C4-C5-C6-C7 46°; C5-C6-C7-O8 -136°; C5-C6-C9-O10 -170°; C6-C9-O10-H20 -66°; hydrogen bond O10-H···O8 2.14 Å,0.028
4,C2-C3-C4-C5 113°; C4-C5-C6-C7 58°; C5-C6-C7-O8 -130°; C5-C6-C9-O10 -172°; C6-C9-O10-H20 -68°; hydrogen bond O10-H···O8 2.19 Å,0.034

C#CC/C=C\[C@H](C=O)[N+](=O)[O-]

conformer,shape,energy above the lowest (eV)
1,C2-C3-C4-C5 -127°; C4-C5-C6-C7 -87°; C5-C6-C7-O8 93°; C5-C6-N9-O10 -124°,0.000
2,C2-C3-C4-C5 -70°; C4-C5-C6-C7 -91°; C5-C6-C7-O8 93°; C5-C6-N9-O10 -124°,0.010
3,C2-C3-C4-C5 127°; C4-C5-C6-C7 -156°; C5-C6-C7-O8 22°; C5-C6-N9-O10 87°,0.015
4,C2-C3-C4-C5 121°; C4-C5-C6-C7 -110°; C5-C6-C7-O8 100°; C5-C6-N9-O10 60°,0.028

18
C#CC/C=C\[C@H](C=O)[N+](=O)[O-] conformer 1, 0.000 eV
C -1.735 -3.108 -1.731
C -1.465 -1.957 -1.500
C -1.106 -0.567 -1.218
C 0.384 -0.385 -1.156
C 1.073 0.177 -0.162
C 0.443 0.727 1.086
C 0.030 2.178 0.846
O -1.082 2.452 0.480
N 1.439 0.702 2.203
O 1.132 0.108 3.221
O 2.482 1.311 2.015
H -1.984 -4.120 -1.931
H -1.505 0.070 -2.011
H -1.590 -0.237 -0.300
H 0.937 -0.745 -2.015
H 2.144 0.303 -0.239
H -0.416 0.157 1.423
H 0.819 2.932 0.989

18
C#CC/C=C\[C@H](C=O)[N+](=O)[O-] conformer 2, 0.010 eV
C 0.291 1.607 2.653
C -0.513 0.925 2.071
C -1.458 0.087 1.330
C -0.807 -1.170 0.795
C 0.083 -1.202 -0.196
C 0.537 0.035 -0.917
C -0.359 0.264 -2.132
O -1.331 0.968 -2.064
N 1.942 -0.153 -1.399
O 2.776 0.661 -1.045
O 2.140 -1.104 -2.142
H 0.994 2.209 3.173
H -1.879 0.669 0.508
H -2.286 -0.181 1.984
H -1.086 -2.107 1.259
H 0.495 -2.137 -0.549
H 0.538 0.917 -0.284
H -0.080 -0.286 -3.044

18
C#CC/C=C\[C@H](C=O)[N+](=O)[O-] conformer 3, 0.015 eV
C 1.944 -3.442 -0.149
C 1.618 -2.355 0.252
C 1.222 -1.023 0.712
C 1.220 -0.032 -0.418
C 0.215 0.769 -0.772
C -1.118 0.805 -0.094
C -2.234 1.331 -0.988
O -2.155 1.315 -2.186
N -1.045 1.704 1.114
O -1.257 2.892 0.920
O -0.755 1.196 2.183
H 2.230 -4.404 -0.495
H 1.931 -0.686 1.472
H 0.255 -1.071 1.208
H 2.138 0.024 -0.988
H 0.333 1.452 -1.602
H -1.410 -0.170 0.295
H -3.131 1.694 -0.464

18
C#CC/C=C\[C@H](C=O)[N+](=O)[O-] conformer 4, 0.028 eV
C 3.265 1.626 -1.184
C 2.067 1.570 -1.082
C 0.611 1.467 -0.968
C 0.139 0.086 -1.326
C -0.544 -0.763 -0.557
C -0.951 -0.506 0.860
C -0.151 -1.412 1.795
O 0.801 -0.999 2.398
N -2.407 -0.836 1.022
O -2.734 -1.989 0.783
O -3.150 0.056 1.391
H 4.322 1.682 -1.266
H 0.154 2.183 -1.655
H 0.310 1.753 0.037
H 0.404 -0.245 -2.322
H -0.815 -1.738 -0.942
H -0.835 0.524 1.173
H -0.486 -2.459 1.843

C=C(C)[C@H](C=O)/C=C/C#N

conformer,shape,energy above the lowest (eV)
1,C1-C2-C4-C5 -121°; C2-C4-C5-O6 -129°; C2-C4-C7-C8 -27°,0.000
2,C1-C2-C4-C5 -104°; C2-C4-C5-O6 -106°; C2-C4-C7-C8 -104°,0.007
3,C1-C2-C4-C5 34°; C2-C4-C5-O6 -125°; C2-C4-C7-C8 6°,0.026
4,C1-C2-C4-C5 107°; C2-C4-C5-O6 101°; C2-C4-C7-C8 -116°,0.031

19
C=C(C)[C@H](C=O)/C=C/C#N conformer 1, 0.000 eV
C -1.980 1.036 0.385
C -1.097 0.146 -0.073
C -1.308 -1.336 0.038
C 0.178 0.597 -0.749
C 0.238 0.028 -2.157
O 1.175 -0.574 -2.615
C 1.431 0.294 0.021
C 1.462 0.173 1.352
C 2.678 -0.080 2.060
N 3.648 -0.285 2.657
H -1.808 2.099 0.290
H -2.893 0.718 0.868
H -0.477 -1.813 0.557
H -1.368 -1.796 -0.951
H -2.228 -1.558 0.572
H 0.114 1.684 -0.891
H -0.669 0.216 -2.758
H 2.341 0.188 -0.554
H 0.564 0.264 1.949

19
C=C(C)[C@H](C=O)/C=C/C#N conformer 2, 0.007 eV
C -0.058 2.372 0.384
C 0.263 1.189 -0.142
C 0.662 1.014 -1.576
C 0.282 -0.057 0.730
C 1.747 -0.358 1.006
O 2.362 -1.263 0.503
C -0.409 -1.221 0.097
C -1.623 -1.629 0.477
C -2.284 -2.734 -0.147
N -2.842 -3.622 -0.638
H -0.350 2.470 1.421
H -0.042 3.271 -0.217
H -0.067 0.404 -2.110
H 1.625 0.508 -1.658
H 0.733 1.978 -2.075
H -0.189 0.192 1.684
H 2.239 0.364 1.682
H 0.112 -1.741 -0.697
H -2.162 -1.138 1.276

19
C=C(C)[C@H](C=O)/C=C/C#N conformer 3, 0.026 eV
C 1.973 -0.053 -0.324
C 0.821 0.622 -0.347
C 0.424 1.510 -1.488
C -0.174 0.512 0.787
C 0.538 0.337 2.117
O 0.336 -0.571 2.883
C -1.227 -0.540 0.596
C -1.245 -1.414 -0.414
C -2.286 -2.385 -0.547
N -3.126 -3.172 -0.680
H 2.675 0.020 -1.143
H 2.240 -0.699 0.501
H 1.158 1.476 -2.289
H -0.545 1.211 -1.890
H 0.326 2.544 -1.151
H -0.686 1.481 0.871
H 1.277 1.124 2.343
H -2.008 -0.579 1.344
H -0.471 -1.425 -1.168

19
C=C(C)[C@H](C=O)/C=C/C#N conformer 4, 0.031 eV
C -1.146 -0.739 1.427
C -1.139 0.064 0.361
C -2.333 0.872 -0.051
C 0.070 0.211 -0.550
C -0.272 -0.525 -1.838
O -0.626 0.019 -2.852
C 1.333 -0.347 0.016
C 2.400 0.404 0.307
C 3.595 -0.167 0.846
N 4.566 -0.620 1.285
H -2.035 -0.830 2.036
H -0.279 -1.304 1.735
H -3.183 0.663 0.594
H -2.615 0.664 -1.083
H -2.107 1.938 0.006
H 0.197 1.265 -0.804
H -0.209 -1.626 -1.768
H 1.384 -1.417 0.181
H 2.398 1.475 0.154

C=C(C)[C@H](C=O)/C=C\C#N

conformer,shape,energy above the lowest (eV)
1,C1-C2-C4-C5 30°; C2-C4-C5-O6 -113°; C2-C4-C7-C8 -102°,0.000
2,C1-C2-C4-C5 -110°; C2-C4-C5-O6 -109°; C2-C4-C7-C8 -95°,0.011
3,C1-C2-C4-C5 92°; C2-C4-C5-O6 88°; C2-C4-C7-C8 157°,0.147
4,C1-C2-C4-C5 -109°; C2-C4-C5-O6 -153°; C2-C4-C7-C8 85°,0.188

19
C=C(C)[C@H](C=O)/C=C\C#N conformer 1, 0.000 eV
C 1.158 0.098 1.933
C 0.127 -0.041 1.097
C -1.275 0.345 1.454
C 0.320 -0.569 -0.319
C 1.500 -1.514 -0.359
O 2.531 -1.292 -0.944
C 0.488 0.570 -1.273
C -0.469 1.029 -2.088
C -1.768 0.432 -2.143
N -2.820 -0.053 -2.172
H 2.168 -0.169 1.654
H 1.009 0.498 2.927
H -1.320 0.771 2.453
H -1.666 1.077 0.745
H -1.937 -0.521 1.409
H -0.570 -1.150 -0.583
H 1.363 -2.442 0.221
H 1.454 1.056 -1.273
H -0.295 1.873 -2.740

19
C=C(C)[C@H](C=O)/C=C\C#N conformer 2, 0.011 eV
C -1.012 -1.874 0.207
C -0.042 -1.033 -0.156
C 1.393 -1.448 -0.293
C -0.368 0.418 -0.472
C -0.197 0.599 -1.969
O 0.698 1.222 -2.484
C 0.482 1.377 0.302
C 0.107 1.926 1.463
C -1.162 1.636 2.057
N -2.195 1.394 2.523
H -0.794 -2.912 0.418
H -2.035 -1.543 0.319
H 2.020 -0.914 0.423
H 1.778 -1.219 -1.288
H 1.503 -2.514 -0.114
H -1.424 0.576 -0.241
H -0.947 0.068 -2.579
H 1.447 1.632 -0.112
H 0.748 2.611 1.997

19
C=C(C)[C@H](C=O)/C=C\C#N conformer 3, 0.147 eV
C -1.640 1.188 0.614
C -0.838 0.881 -0.408
C -1.124 1.281 -1.821
C 0.387 0.002 -0.222
C -0.127 -1.404 -0.521
O -0.138 -1.878 -1.626
C 1.021 0.144 1.129
C 1.797 -0.759 1.741
C 2.134 -2.028 1.176
N 2.421 -3.057 0.727
H -1.431 0.867 1.626
H -2.534 1.774 0.456
H -0.330 1.925 -2.202
H -2.071 1.809 -1.897
H -1.155 0.399 -2.464
H 1.118 0.245 -0.998
H -0.572 -1.929 0.342
H 0.856 1.083 1.641
H 2.229 -0.544 2.708

19
C=C(C)[C@H](C=O)/C=C\C#N conformer 4, 0.188 eV
C -0.996 0.603 2.207
C -0.569 0.471 0.949
C -1.087 1.324 -0.169
C 0.513 -0.539 0.617
C 1.825 0.160 0.268
O 2.672 -0.297 -0.452
C 0.074 -1.584 -0.370
C 0.089 -1.505 -1.707
C 0.527 -0.367 -2.450
N 0.831 0.559 -3.077
H -0.611 -0.020 3.003
H -1.743 1.340 2.468
H -1.584 0.718 -0.927
H -0.276 1.851 -0.674
H -1.798 2.055 0.207
H 0.751 -1.056 1.553
H 1.974 1.120 0.795
H -0.318 -2.498 0.055
H -0.273 -2.334 -2.298